**Calculated deprotonation enthalpies (isolated molecules, 298.15 K, ±0.5 kcal/mol)**

**COc1ccc(N)cc1C(=O)O**

| ion formed | atom | deprotonation enthalpy (kcal/mol) |
| --- | --- | --- |
| COc1ccc(N)cc1C(=O)[O-] | O | 342.6 |
| COc1ccc([NH-])cc1C(=O)O | N | 357.8 |

**NCCNc1cccc(C(F)(F)F)c1**

| ion formed | atom | deprotonation enthalpy (kcal/mol) |
| --- | --- | --- |
| NCC[N-]c1cccc(C(F)(F)F)c1 | N | 352.2 |

**Nc1cc(N)sn1**

| ion formed | atom | deprotonation enthalpy (kcal/mol) |
| --- | --- | --- |
| [NH-]c1cc(N)ns1 | N | 352.8 |
| [NH-]c1cc(N)sn1 | N | 364.4 |

**COC(C(=O)CC(C)(C)C)C(C)Oc1nc[nH]c1C**

| ion formed | atom | deprotonation enthalpy (kcal/mol) |
| --- | --- | --- |
| COC(C(=O)CC(C)(C)C)C(C)Oc1nc[n-]c1C | N | 340.1 |
| CO[C-](C(=O)CC(C)(C)C)C(C)Oc1nc[nH]c1C | C | 354.4 |
| COC(C(=O)[CH-]C(C)(C)C)C(C)Oc1nc[nH]c1C | C | 357.0 |

**CS(=O)(=O)c1cccc(C(=O)OCC(=O)O)c1**

| ion formed | atom | deprotonation enthalpy (kcal/mol) |
| --- | --- | --- |
| CS(=O)(=O)c1cccc(C(=O)OCC(=O)[O-])c1 | O | 327.6 |
| CS(=O)(=O)c1cccc(C(=O)O[CH-]C(=O)O)c1 | C | 353.6 |
| [CH2-]S(=O)(=O)c1cccc(C(=O)OCC(=O)O)c1 | C | 356.6 |

**c1cc(CCC23CCCNC2CCC3)n[nH]1**

| ion formed | atom | deprotonation enthalpy (kcal/mol) |
| --- | --- | --- |
| c1cc(CCC23CCCNC2CCC3)n[n-]1 | N | 351.1 |
| c1cc(CCC23CCC[N-]C2CCC3)n[nH]1 | N | 386.8 |

**CC(CCC(C)(C)C)P(=O)(O)O**

| ion formed | atom | deprotonation enthalpy (kcal/mol) |
| --- | --- | --- |
| CC(CCC(C)(C)C)P(=O)([O-])O | O | 330.7 |

**CS(=O)CC(N=O)C(=O)O**

| ion formed | atom | deprotonation enthalpy (kcal/mol) |
| --- | --- | --- |
| CS(=O)CC(N=O)C(=O)[O-] | O | 324.0 |
| CS(=O)[CH-]C(N=O)C(=O)O | C | 344.5 |

**O=CCSCCO**

| ion formed | atom | deprotonation enthalpy (kcal/mol) |
| --- | --- | --- |
| O=C[CH-]SCCO | C | 341.3 |
| O=CCSCC[O-] | O | 361.6 |

**C=CCCCCNC(C)=O**

| ion formed | atom | deprotonation enthalpy (kcal/mol) |
| --- | --- | --- |
| C=CCCCC[N-]C(C)=O | N | 358.9 |
| C=CCCCCNC([CH2-])=O | C | 376.1 |